## Conformers (calculated, isolated molecules, atoms numbered as in the SMILES, hydrogens last, machine-learned potential, ±0.1 kcal/mol)

### NC(=O)c1cccc(COc2ccccc2)c1

conformer,shape,relative energy (kcal/mol)
1,H18-N1-C2-O3 160°; N1-C2-C4-C5 160°; C7-C8-C9-O10 -161°; C8-C9-O10-C11 71°; C9-O10-C11-C12 -178°,0.00
2,H18-N1-C2-O3 -9°; N1-C2-C4-C5 19°; C7-C8-C9-O10 28°; C8-C9-O10-C11 73°; C9-O10-C11-C12 -1°,0.46
3,H18-N1-C2-O3 160°; N1-C2-C4-C5 -19°; C7-C8-C9-O10 29°; C8-C9-O10-C11 73°; C9-O10-C11-C12 0°,0.52
4,H18-N1-C2-O3 9°; N1-C2-C4-C5 162°; C7-C8-C9-O10 -134°; C8-C9-O10-C11 -178°; C9-O10-C11-C12 179°,0.99
5,H18-N1-C2-O3 9°; N1-C2-C4-C5 -21°; C7-C8-C9-O10 35°; C8-C9-O10-C11 -176°; C9-O10-C11-C12 -3°,1.09

### FC(F)(F)C1CCCCCC1

conformer,shape,relative energy (kcal/mol)
1,F1-C2-C5-C6 171°,0.00
2,F1-C2-C5-C6 -66°,2.59
3,F1-C2-C5-C6 64°,3.35